**Bond lengths and angles of O=C(O)N(Cl)C(F)(F)F, computed (isolated molecules, atoms numbered as in the SMILES, hydrogens last)**

bond    length (Å)
O1=C2   1.197
C2-O3   1.335
C2-N4   1.402
N4-Cl5  1.704
N4-C6   1.441
C6-F7   1.322
C6-F8   1.330
C6-F9   1.317
O3-H10  0.964

angle      value (degrees)
O1-C2-O3   125.6
O1-C2-N4   123.4
O3-C2-N4   111.0
C2-N4-Cl5  117.9
C2-N4-C6   117.1
Cl5-N4-C6  114.1
N4-C6-F7   109.1
N4-C6-F8   112.4
N4-C6-F9   109.9
F7-C6-F8   107.9
F7-C6-F9   108.7
F8-C6-F9   108.7